Torsional energies, computed (gas phase, the rest relaxed at each angle, atoms numbered as in the SMILES, hydrogens last, from a machine-learned potential, ±0.4 kJ/mol):

**CC(=O)[C@@H]1COC(=O)[C@@H]1Cl**

C1-C2-C4-C5 angle (degrees): torsional energy (kJ/mol)
- -120: 17
- -60: 17
- 0: 9
- 60: 17
- 120: 15
- 180: 0

**Br/C=C/[C@@H]1CO1**

C2-C3-C4-C5 angle (degrees): torsional energy (kJ/mol)
- -120: 6
- -60: 10
- 0: 12
- 60: 2
- 120: 12
- 180: 4